Conformers (computed, gas phase, atoms numbered as in the SMILES, hydrogens last, ±0.4 kJ/mol):

O=CC[C@@H](CCF)c1ccc(F)cc1:

conformer: shape, relative energy (kJ/mol)
1: O1-C2-C3-C4 5°; C2-C3-C4-C5 71°; C3-C4-C5-C6 -178°; C4-C5-C6-F7 59°; C3-C4-C8-C9 123°, 0.0
2: O1-C2-C3-C4 135°; C2-C3-C4-C5 178°; C3-C4-C5-C6 -175°; C4-C5-C6-F7 61°; C3-C4-C8-C9 127°, 0.5
3: O1-C2-C3-C4 -12°; C2-C3-C4-C5 164°; C3-C4-C5-C6 -74°; C4-C5-C6-F7 70°; C3-C4-C8-C9 106°, 3.3
4: O1-C2-C3-C4 88°; C2-C3-C4-C5 -68°; C3-C4-C5-C6 -174°; C4-C5-C6-F7 60°; C3-C4-C8-C9 99°, 5.4
5: O1-C2-C3-C4 135°; C2-C3-C4-C5 176°; C3-C4-C5-C6 -176°; C4-C5-C6-F7 177°; C3-C4-C8-C9 120°, 6.2

O=C1CCC[C@@H]1Br:

1: differs in other angles, 0.0
2: differs in other angles, 4.9

CN(C)c1ccc(C(=O)O)nc1:

1: C1-N2-C4-C5 166°; C6-C7-C8-O9 1°; C7-C8-O10-H21 0°; hydrogen bond O10-H···N11 1.98 Å, 0.0
2: C1-N2-C4-C5 -166°; C6-C7-C8-O9 -1°; C7-C8-O10-H21 -180°, 15.7
3: C1-N2-C4-C5 -15°; C6-C7-C8-O9 179°; C7-C8-O10-H21 180°, 20.9

C[C@@]1(NN)CS[C@@](C)(CCO)c2[nH]c(C(=O)Nc3ncno3)cc21:

1: C1-C2-N3-N4 -70°; C2-N3-N4-H29 -88°; S6-C7-C9-C10 -66°; C7-C9-C10-O11 -80°; C9-C10-O11-H40 -179°, 0.0
2: C1-C2-N3-N4 -73°; C2-N3-N4-H29 82°; S6-C7-C9-C10 162°; C7-C9-C10-O11 54°; C9-C10-O11-H40 71°; hydrogen bond N13-H···O11 2.17 Å, 4.4
3: C1-C2-N3-N4 -72°; C2-N3-N4-H29 84°; S6-C7-C9-C10 54°; C7-C9-C10-O11 58°; C9-C10-O11-H40 57°, 8.6
4: C1-C2-N3-N4 -173°; C2-N3-N4-H29 -158°; S6-C7-C9-C10 157°; C7-C9-C10-O11 53°; C9-C10-O11-H40 169°; hydrogen bond N13-H···O11 1.97 Å, 9.5
5: C1-C2-N3-N4 -166°; C2-N3-N4-H29 32°; S6-C7-C9-C10 62°; C7-C9-C10-O11 173°; C9-C10-O11-H40 -90°; hydrogen bond O11-H···N21 2.14 Å, 11.8

CCC[C@@H](N)Br:

1: C1-C2-C3-C4 -177°; C2-C3-C4-N5 172°; C3-C4-N5-H15 56°, 0.0
2: C1-C2-C3-C4 -56°; C2-C3-C4-N5 178°; C3-C4-N5-H15 57°, 0.2
3: C1-C2-C3-C4 -177°; C2-C3-C4-N5 -55°; C3-C4-N5-H15 59°, 0.5
4: C1-C2-C3-C4 61°; C2-C3-C4-N5 60°; C3-C4-N5-H15 56°, 1.5
5: C1-C2-C3-C4 -83°; C2-C3-C4-N5 65°; C3-C4-N5-H15 56°, 6.5

O/N=C\c1nnn(C[C@@H](O)NCc2ccc3nc[nH]c3c2)n1:

1: H23-O1-N2-C3 179°; N2-C3-C4-N5 15°; N6-N7-C8-C9 -71°; N7-C8-C9-O10 174°; C8-C9-O10-H28 -166°; hydrogen bond N19-H···O1 2.17 Å, 0.0
2: H23-O1-N2-C3 -7°; N2-C3-C4-N5 11°; N6-N7-C8-C9 -38°; N7-C8-C9-O10 165°; C8-C9-O10-H28 73°; hydrogen bond O1-H···N5 1.82 Å, 8.9
3: H23-O1-N2-C3 -180°; N2-C3-C4-N5 -179°; N6-N7-C8-C9 69°; N7-C8-C9-O10 -76°; C8-C9-O10-H28 62°, 16.3
4: H23-O1-N2-C3 179°; N2-C3-C4-N5 -174°; N6-N7-C8-C9 67°; N7-C8-C9-O10 -73°; C8-C9-O10-H28 54°; hydrogen bond O10-H···N6 2.24 Å, 16.6
5: H23-O1-N2-C3 180°; N2-C3-C4-N5 -176°; N6-N7-C8-C9 117°; N7-C8-C9-O10 -59°; C8-C9-O10-H28 167°; hydrogen bond N11-H···N22 2.27 Å, 18.9